**Reaction enthalpies from bond strengths (calculated, isolated molecules, 298.15 K, bond dissociation enthalpies in kcal/mol, ±0.6 kcal/mol)**

C=Cc1csc(CC)n1 + [H][H] -> CCc1nccs1 + C=C: ΔH -1.0 kcal/mol
  broken: C-C in C=Cc1csc(CC)n1 119.6, H-H in [H][H] 104.1
  formed: C-H in CCc1nccs1 114.2, C-H in C=C 110.5

C#CCC(=O)Nc1cccc(OC(C)=O)c1 + ClCl -> C#CC(Cl)C(=O)Nc1cccc(OC(C)=O)c1 + Cl: ΔH -22.2 kcal/mol
  broken: C-H in C#CCC(=O)Nc1cccc(OC(C)=O)c1 86.4, Cl-Cl in ClCl 57.8
  formed: C-Cl in C#CC(Cl)C(=O)Nc1cccc(OC(C)=O)c1 63.4, H-Cl in Cl 103.0